Bonds broken and formed (computed, isolated molecules, 298.15 K, bond dissociation enthalpies in kcal/mol, ±0.5 kcal/mol)

CCCCCCC1CC1 + ClCl (chlorine) → CCCCC(Cl)CC1CC1 + Cl (hydrogen chloride); broken C-H in CCCCCCC1CC1 99.0, Cl-Cl in ClCl (chlorine) 57.8; formed C-Cl in CCCCC(Cl)CC1CC1 86.6, H-Cl in Cl (hydrogen chloride) 103.0; ΔH 156.8 - 189.6 = -32.8 kcal/mol